## Reaction energies (computed, gas phase, 298.15 K, from a machine-learned potential, ±0.6 kcal/mol)

reaction,type,ΔH (kcal/mol),ΔG (kcal/mol)
COCC(C)CC(N)=O + C (methane) ⇌ CCC(N)=O + CCCOC,exchange of groups with methane,5.6,1.6
COCC(C)CC(N)=O + ClCl (chlorine) ⇌ COCC(C)(Cl)CC(N)=O + Cl (hydrogen chloride),chlorination of a saturated carbon,-31.5,-31.0